Calculated positions (Å), relaxed molecules. Atoms in the order of the SMILES, hydrogens last

**N[C@@H](Br)CCCl**

Bonds of each atom but hydrogen, with their lengths:
N1: C2 1.407, H7 1.010, H8 1.008
C2: N1 1.407, Br3 2.029, C4 1.513, H9 1.085
Br3: C2 2.029
C4: C2 1.513, C5 1.511, H10 1.093, H11 1.091
C5: C4 1.511, Cl6 1.789, H12 1.086, H13 1.086
Cl6: C5 1.789

Angles: N1–C2–Br3 113°, N1–C2–C4 112°, Br3–C2–C4 108°, C2–C4–C5 115°, C4–C5–Cl6 111°

13
N[C@@H](Br)CCCl
N -1.859 0.709 0.474
C -0.814 0.128 -0.267
Br -0.378 1.168 -1.954
C 0.453 0.013 0.552
C 1.594 -0.706 -0.130
Cl 1.153 -2.394 -0.524
H -1.619 1.626 0.823
H -2.718 0.770 -0.050
H -1.121 -0.828 -0.677
H 0.793 1.015 0.824
H 0.187 -0.512 1.471
H 1.870 -0.230 -1.066
H 2.459 -0.759 0.524

**CC(=O)NCC(=O)C(=O)CC#N**

Bonds of each atom but hydrogen, with their lengths:
C1: C2 1.501, H13 1.089, H14 1.086, H15 1.087
C2: C1 1.501, O3 1.227, N4 1.351
O3: C2 1.227
N4: C2 1.351, C5 1.446, H16 1.002
C5: N4 1.446, C6 1.518, H17 1.089, H18 1.089
C6: C5 1.518, O7 1.207, C8 1.525
O7: C6 1.207
C8: C6 1.525, O9 1.206, C10 1.514
O9: C8 1.206
C10: C8 1.514, C11 1.455, H19 1.090, H20 1.091
C11: C10 1.455, N12 1.155
N12: C11 1.155

Double bonds: C2=O3, C6=O7, C8=O9
Triple bond: C11#N12

Angles: C1–C2–O3 123°, C1–C2–N4 117°, O3–C2–N4 120°, C2–N4–C5 120°, N4–C5–C6 114°, C5–C6–O7 122°, C5–C6–C8 118°, O7–C6–C8 120°, C6–C8–O9 120°, C6–C8–C10 114°, O9–C8–C10 125°, C8–C10–C11 112°, C10–C11–N12 179°

20
CC(=O)NCC(=O)C(=O)CC#N
C 2.702 -0.586 -0.338
C 1.231 -0.696 -0.614
O 0.483 -1.398 0.059
N 0.741 0.051 -1.627
C -0.675 0.046 -1.918
C -1.552 -0.046 -0.682
O -2.626 -0.597 -0.700
C -1.114 0.719 0.562
O -0.499 1.751 0.457
C -1.571 0.103 1.867
C -1.137 0.869 3.026
N -0.790 1.468 3.950
H 2.834 -0.005 0.574
H 3.100 -1.581 -0.165
H 3.248 -0.107 -1.147
H 1.333 0.725 -2.074
H -0.955 -0.793 -2.553
H -0.924 0.973 -2.433
H -2.658 0.020 1.844
H -1.174 -0.912 1.910

**N[C@@H](C(=O)NCCc1ccccc1)c1cccs1**

Bonds of each atom but hydrogen, with their lengths:
N1: C2 1.451, H19 1.009, H20 1.013
C2: N1 1.451, C3 1.541, C14 1.505, H21 1.101
C3: C2 1.541, O4 1.220, N5 1.349
O4: C3 1.220
N5: C3 1.349, C6 1.449, H22 1.006
C6: N5 1.449, C7 1.531, H23 1.088, H24 1.089
C7: C6 1.531, C8 1.502, H25 1.092, H26 1.090
C8: C7 1.502, C9 1.396, C13 1.395
C9: C8 1.396, C10 1.390, H27 1.083
C10: C9 1.390, C11 1.390, H28 1.082
C11: C10 1.390, C12 1.390, H29 1.081
C12: C11 1.390, C13 1.391, H30 1.081
C13: C8 1.395, C12 1.391, H31 1.083
C14: C2 1.505, C15 1.367, S18 1.724
C15: C14 1.367, C16 1.423, H32 1.078
C16: C15 1.423, C17 1.365, H33 1.080
C17: C16 1.365, S18 1.713, H34 1.078
S18: C14 1.724, C17 1.713

Double bond: C3=O4
Aromatic bonds: C8:C9, C8:C13, C9:C10, C10:C11, C11:C12, C12:C13, C14:C15, C14:S18, C15:C16, C16:C17, C17:S18

Angles: N1–C2–C3 107°, N1–C2–C14 110°, C3–C2–C14 114°, C2–C3–O4 120°, C2–C3–N5 117°, O4–C3–N5 123°, C3–N5–C6 121°, N5–C6–C7 112°, C6–C7–C8 112°, C7–C8–C9 121°, C7–C8–C13 121°, C9–C8–C13 119°, C8–C9–C10 121°, C9–C10–C11 120°, C10–C11–C12 120°, C11–C12–C13 120°, C8–C13–C12 121°, C2–C14–C15 127°, C2–C14–S18 122°, C15–C14–S18 111°, C14–C15–C16 113°, C15–C16–C17 113°, C16–C17–S18 111°, C14–S18–C17 92°

34
N[C@@H](C(=O)NCCc1ccccc1)c1cccs1
N 2.476 1.613 -2.352
C 1.569 0.480 -2.333
C 2.034 -0.448 -1.194
O 3.208 -0.471 -0.863
N 1.101 -1.267 -0.665
C 1.423 -2.143 0.443
C 1.342 -1.426 1.793
C -0.037 -0.889 2.051
C -1.030 -1.707 2.593
C -2.326 -1.235 2.767
C -2.650 0.065 2.396
C -1.670 0.889 1.854
C -0.373 0.415 1.685
C 0.149 0.960 -2.196
C -0.285 2.113 -1.603
C -1.702 2.243 -1.621
C -2.319 1.188 -2.228
S -1.181 0.040 -2.794
H 2.511 2.024 -3.273
H 3.400 1.280 -2.102
H 1.635 -0.146 -3.236
H 0.133 -1.066 -0.853
H 2.431 -2.520 0.281
H 0.727 -2.980 0.420
H 1.624 -2.134 2.575
H 2.074 -0.618 1.796
H -0.782 -2.720 2.885
H -3.081 -1.881 3.195
H -3.657 0.434 2.532
H -1.913 1.900 1.559
H 0.386 1.061 1.262
H 0.399 2.836 -1.189
H -2.239 3.084 -1.208
H -3.373 1.026 -2.383

**C[Si](C)(C)CC(=S)OCN**

Bonds of each atom but hydrogen, with their lengths:
C1: Si2 1.862, H11 1.092, H12 1.091, H13 1.089
Si2: C1 1.862, C3 1.867, C4 1.865, C5 1.903
C3: Si2 1.867, H14 1.091, H15 1.091, H16 1.091
C4: Si2 1.865, H17 1.091, H18 1.091, H19 1.090
C5: Si2 1.903, C6 1.483, H20 1.089, H21 1.091
C6: C5 1.483, S7 1.645, O8 1.330
S7: C6 1.645
O8: C6 1.330, C9 1.466
C9: O8 1.466, N10 1.412, H22 1.084, H23 1.086
N10: C9 1.412, H24 1.010, H25 1.009

Double bond: C6=S7

Angles: C1–Si2–C3 110°, C1–Si2–C4 110°, C1–Si2–C5 109°, C3–Si2–C4 111°, C3–Si2–C5 107°, C4–Si2–C5 109°, Si2–C5–C6 111°, C5–C6–S7 124°, C5–C6–O8 111°, S7–C6–O8 125°, C6–O8–C9 119°, O8–C9–N10 115°

25
C[Si](C)(C)CC(=S)OCN
C -2.340 1.116 0.355
Si -1.341 -0.300 -0.325
C -2.466 -1.670 -0.910
C -0.244 0.285 -1.715
C -0.259 -1.028 1.061
C 0.924 -0.174 1.329
S 0.902 1.141 2.317
O 1.972 -0.584 0.621
C 3.223 0.175 0.711
N 3.243 1.391 -0.007
H -2.951 1.568 -0.429
H -3.008 0.778 1.148
H -1.693 1.886 0.773
H -1.896 -2.494 -1.342
H -3.061 -2.068 -0.087
H -3.156 -1.306 -1.672
H 0.392 -0.520 -2.086
H 0.403 1.098 -1.381
H -0.843 0.656 -2.547
H -0.877 -1.089 1.955
H 0.065 -2.026 0.763
H 3.946 -0.521 0.302
H 3.409 0.361 1.765
H 2.603 2.064 0.390
H 3.055 1.265 -0.990